**Calculated conformers of CO[C@@H]1C[C@@H](C#N)[C@@H](S(=O)(=O)N[C@H]2CCCNC2)N1 (isolated molecules, atoms numbered as in the SMILES, hydrogens last, from a machine-learned potential, ±0.004 eV)**

conformer  shape                                                                                                 relative energy (eV)
1          C1-O2-C3-C4 -180°; C5-C8-S9-O10 169°; C8-S9-N12-C13 -73°; S9-N12-C13-C14 136°; N12 on C13 equatorial  0.000
2          C1-O2-C3-C4 179°; C5-C8-S9-O10 -77°; C8-S9-N12-C13 118°; S9-N12-C13-C14 -63°; N12 on C13 equatorial   0.193
3          C1-O2-C3-C4 180°; C5-C8-S9-O10 55°; C8-S9-N12-C13 97°; S9-N12-C13-C14 -55°; N12 on C13 equatorial     0.236
4          C1-O2-C3-C4 -175°; C5-C8-S9-O10 -47°; C8-S9-N12-C13 92°; S9-N12-C13-C14 89°; N12 on C13 equatorial    0.254
5          C1-O2-C3-C4 -175°; C5-C8-S9-O10 79°; C8-S9-N12-C13 -96°; S9-N12-C13-C14 148°; N12 on C13 equatorial   0.256